Computed conformers (isolated molecules, atoms numbered as in the SMILES, hydrogens last, machine-learned potential, ±0.1 kcal/mol):

**COC[C@@H]1O[C@H]1[N+](=O)[O-]**

conformer,shape,energy above the lowest (kcal/mol)
1,C1-O2-C3-C4 -93°; O2-C3-C4-O5 44°; O5-C6-N7-O8 28°,0.00
2,C1-O2-C3-C4 70°; O2-C3-C4-O5 -90°; O5-C6-N7-O8 -154°,0.29
3,C1-O2-C3-C4 179°; O2-C3-C4-O5 165°; O5-C6-N7-O8 29°,0.56
4,C1-O2-C3-C4 -179°; O2-C3-C4-O5 -87°; O5-C6-N7-O8 26°,0.66
5,C1-O2-C3-C4 78°; O2-C3-C4-O5 156°; O5-C6-N7-O8 30°,1.76

**N#Cc1ccc(O)o1**

conformer,shape,energy above the lowest (kcal/mol)
1,C5-C6-O7-H11 -179°,0.00
2,C5-C6-O7-H11 1°,1.11

**CC(C)(C)C[C@@H](O)C(=O)NCN**

conformer,shape,energy above the lowest (kcal/mol)
1,C1-C2-C5-C6 -68°; C2-C5-C6-O7 69°; C5-C6-O7-H25 21°; C5-C6-C8-O9 56°; C6-C8-N10-C11 -176°,0.00
2,C1-C2-C5-C6 -173°; C2-C5-C6-O7 80°; C5-C6-O7-H25 110°; C5-C6-C8-O9 -106°; C6-C8-N10-C11 -170°; hydrogen bond O7-H···O9 1.98 Å,0.78
3,C1-C2-C5-C6 -171°; C2-C5-C6-O7 -53°; C5-C6-O7-H25 -52°; C5-C6-C8-O9 48°; C6-C8-N10-C11 -178°,0.91
4,C1-C2-C5-C6 -168°; C2-C5-C6-O7 -56°; C5-C6-O7-H25 134°; C5-C6-C8-O9 -129°; C6-C8-N10-C11 179°; hydrogen bond O7-H···O9 1.94 Å,0.93
5,C1-C2-C5-C6 78°; C2-C5-C6-O7 177°; C5-C6-O7-H25 -166°; C5-C6-C8-O9 95°; C6-C8-N10-C11 178°,1.12

**N[C@@H]1CO[C@@H](Br)C1**

conformer,shape,energy above the lowest (kcal/mol)
1,H8-N1-C2-C3 -172°,0.00
2,H8-N1-C2-C3 175°,0.13
3,H8-N1-C2-C3 53°,0.14
4,H8-N1-C2-C3 56°,0.42

**OB(O)c1nnnn1CCC[C@@H]1CCC[C@H]2CCO[C@@H]12**

conformer,shape,energy above the lowest (kcal/mol)
1,H21-O1-B2-O3 -180°; O1-B2-O3-H22 9°; O1-B2-C4-N5 4°; N7-N8-C9-C10 -100°; N8-C9-C10-C11 -161°; C11 on C12 axial; C17 on C16 equatorial; O19 on C20 axial; hydrogen bond O3-H···O19 2.11 Å,0.00
2,H21-O1-B2-O3 -180°; O1-B2-O3-H22 1°; O1-B2-C4-N5 0°; N7-N8-C9-C10 98°; N8-C9-C10-C11 -61°; C11 on C12 equatorial; C17 on C16 axial; O19 on C20 equatorial,1.08
3,H21-O1-B2-O3 -180°; O1-B2-O3-H22 0°; O1-B2-C4-N5 -1°; N7-N8-C9-C10 98°; N8-C9-C10-C11 179°; C11 on C12 equatorial; C17 on C16 axial; O19 on C20 equatorial,1.16
4,H21-O1-B2-O3 -1°; O1-B2-O3-H22 179°; O1-B2-C4-N5 -179°; N7-N8-C9-C10 -98°; N8-C9-C10-C11 55°,1.38
5,H21-O1-B2-O3 180°; O1-B2-O3-H22 0°; O1-B2-C4-N5 0°; N7-N8-C9-C10 87°; N8-C9-C10-C11 -174°,3.15

**OB(O)c1nnnn1CCC[C@@H]1CCC[C@H]2CCO[C@H]12**

conformer,shape,energy above the lowest (kcal/mol)
1,H21-O1-B2-O3 175°; O1-B2-O3-H22 5°; O1-B2-C4-N5 0°; N7-N8-C9-C10 -63°; N8-C9-C10-C11 -55°; C11 on C12 axial; C17 on C16 equatorial; O19 on C20 equatorial,0.00
2,H21-O1-B2-O3 -180°; O1-B2-O3-H22 1°; O1-B2-C4-N5 0°; N7-N8-C9-C10 70°; N8-C9-C10-C11 62°; C11 on C12 axial; C17 on C16 equatorial; O19 on C20 equatorial,2.34
3,H21-O1-B2-O3 -180°; O1-B2-O3-H22 1°; O1-B2-C4-N5 0°; N7-N8-C9-C10 100°; N8-C9-C10-C11 -63°; C11 on C12 axial; C17 on C16 equatorial; O19 on C20 equatorial,2.65
4,H21-O1-B2-O3 1°; O1-B2-O3-H22 -180°; O1-B2-C4-N5 178°; N7-N8-C9-C10 77°; N8-C9-C10-C11 64°; C11 on C12 axial; C17 on C16 equatorial; O19 on C20 equatorial,3.11
5,H21-O1-B2-O3 0°; O1-B2-O3-H22 180°; O1-B2-C4-N5 -180°; N7-N8-C9-C10 -93°; N8-C9-C10-C11 174°; C11 on C12 axial; C17 on C16 equatorial; O19 on C20 equatorial,5.02